# Enthalpies of homolysis (computed, isolated molecules, 298.15 K, some bonds left out, from a machine-learned potential, ±2 kJ/mol)

## N#Cc1ccc(CC(C(=O)O)c2cccs2)cc1

bond: radicals formed; enthalpy of homolysis (kJ/mol)
- C-C: [CH2]c1ccc(C#N)cc1 + O=C(O)[CH]c1cccs1; 235.8
- C-C: N#Cc1ccc(C[CH]c2cccs2)cc1 + O=[C]O; 319.6
- C-H: N#Cc1ccc(C[C](C(=O)O)c2cccs2)cc1 + hydrogen atom, [H]; 331.0
- C-H: N#Cc1ccc([CH]C(C(=O)O)c2cccs2)cc1 + hydrogen atom, [H]; 375.2
- C-C: N#Cc1ccc(C[CH]C(=O)O)cc1 + [c]1cccs1; 421.7
- C-C: N#Cc1cc[c]cc1 + [CH2]C(C(=O)O)c1cccs1; 443.3
- C-O: N#Cc1ccc(CC([C]=O)c2cccs2)cc1 + hydroxyl radical, [OH]; 457.1
- O-H: N#Cc1ccc(CC(C([O])=O)c2cccs2)cc1 + hydrogen atom, [H]; 459.7
- C-H: N#Cc1c[c]c(CC(C(=O)O)c2cccs2)cc1 + hydrogen atom, [H]; 473.5
- C-H: N#Cc1[c]cc(CC(C(=O)O)c2cccs2)cc1 + hydrogen atom, [H]; 478.8
- C-H: N#Cc1ccc(CC(C(=O)O)c2c[c]cs2)cc1 + hydrogen atom, [H]; 483.5
- C-H: N#Cc1ccc(CC(C(=O)O)c2[c]ccs2)cc1 + hydrogen atom, [H]; 484.8
- C-H: N#Cc1ccc(CC(C(=O)O)c2cc[c]s2)cc1 + hydrogen atom, [H]; 492.6
- C-C: [C]#N + O=C(O)C(Cc1cc[c]cc1)c1cccs1; 562.2

## NCc1ccc(CO)s1

- C-N: amino radical, [NH2] + [CH2]c1ccc(CO)s1; 294.6
- C-O: [CH2]c1ccc(CN)s1 + hydroxyl radical, [OH]; 327.8
- C-H: N[CH]c1ccc(CO)s1 + hydrogen atom, [H]; 331.0
- C-H: NCc1ccc([CH]O)s1 + hydrogen atom, [H]; 345.4
- C-C: [CH2]N + OCc1cc[c]s1; 419.0
- N-H: [NH]Cc1ccc(CO)s1 + hydrogen atom, [H]; 422.8
- C-C: NCc1cc[c]s1 + [CH2]O; 434.5
- O-H: NCc1ccc(C[O])s1 + hydrogen atom, [H]; 444.8
- C-H: NCc1c[c]c(CO)s1 + hydrogen atom, [H]; 481.7
- C-H: NCc1[c]cc(CO)s1 + hydrogen atom, [H]; 482.3

## CC(=O)Cc1cccnc1CO

- C-C: acetyl radical, C[C]=O + [CH2]c1cccnc1CO; 295.6
- C-H: CC(=O)Cc1cccnc1[CH]O + hydrogen atom, [H]; 329.2
- C-O: [CH2]c1ncccc1CC(C)=O + hydroxyl radical, [OH]; 352.4
- C-C: methyl radical, [CH3] + O=[C]Cc1cccnc1CO; 354.6
- C-H: CC(=O)[CH]c1cccnc1CO + hydrogen atom, [H]; 361.6
- C-H: [CH2]C(=O)Cc1cccnc1CO + hydrogen atom, [H]; 403.6
- C-C: [CH2]C(C)=O + OCc1[c]cccn1; 406.3
- C-C: CC(=O)Cc1[c]nccc1 + [CH2]O; 406.3
- O-H: CC(=O)Cc1cccnc1C[O] + hydrogen atom, [H]; 443.7
- C-H: CC(=O)Cc1cc[c]nc1CO + hydrogen atom, [H]; 454.6
- C-H: CC(=O)Cc1[c]ccnc1CO + hydrogen atom, [H]; 468.7
- C-H: CC(=O)Cc1c[c]cnc1CO + hydrogen atom, [H]; 476.4

## CC(C)N(O)c1conn1

- N-O: CC(C)[N]c1conn1 + hydroxyl radical, [OH]; 206.1
- C-N: isopropyl radical, C[CH]C + O[N]c1conn1; 265.3
- O-H: CC(C)N([O])c1conn1 + hydrogen atom, [H]; 303.0
- C-C: methyl radical, [CH3] + C[CH]N(O)c1conn1; 362.1
- C-N: CC(C)[N]O + [c]1conn1; 375.5
- C-H: C[C](C)N(O)c1conn1 + hydrogen atom, [H]; 401.8
- C-H: [CH2]C(C)N(O)c1conn1 + hydrogen atom, [H]; 430.5

## O=C(OCS)c1cccc(F)c1

- C-S: [CH2]OC(=O)c1cccc(F)c1 + sulfanyl radical, [SH]; 311.0
- C-O: [O]C(=O)c1cccc(F)c1 + [CH2]S; 350.2
- S-H: O=C(OC[S])c1cccc(F)c1 + hydrogen atom, [H]; 367.7
- C-H: O=C(O[CH]S)c1cccc(F)c1 + hydrogen atom, [H]; 404.8
- C-O: O=[C]c1cccc(F)c1 + [O]CS; 418.5
- C-C: O=[C]OCS + Fc1c[c]ccc1; 452.3
- C-H: O=C(OCS)c1c[c]cc(F)c1 + hydrogen atom, [H]; 474.5
- C-H: O=C(OCS)c1[c]ccc(F)c1 + hydrogen atom, [H]; 480.2
- C-H: O=C(OCS)c1cc[c]c(F)c1 + hydrogen atom, [H]; 482.8
- C-H: O=C(OCS)c1[c]c(F)ccc1 + hydrogen atom, [H]; 487.0
- C-F: O=C(OCS)c1c[c]ccc1 + fluorine atom, [F]; 528.4

## C=CCNC(=O)C(N)c1ccc([N+](=O)[O-])cc1

- C-C: C=CCN[C]=O + N[CH]c1ccc([N+](=O)[O-])cc1; 284.8
- C-N: C=CCNC(=O)[CH]c1ccc([N+](=O)[O-])cc1 + amino radical, [NH2]; 308.5
- C-N: C=CCNC(=O)C(N)c1cc[c]cc1 + O=[N+][O-]; 309.1
- C-H: C=CCNC(=O)[C](N)c1ccc([N+](=O)[O-])cc1 + hydrogen atom, [H]; 319.8
- C-H: C=C[CH]NC(=O)C(N)c1ccc([N+](=O)[O-])cc1 + hydrogen atom, [H]; 333.6
- C-N: allyl radical, [CH2]C=C + [NH]C(=O)C(N)c1ccc([N+](=O)[O-])cc1; 355.0
- C-C: C=CCNC(=O)[CH]N + O=[N+]([O-])c1cc[c]cc1; 383.8
- C-C: vinyl radical, [CH]=C + [CH2]NC(=O)C(N)c1ccc([N+](=O)[O-])cc1; 393.8
- C-N: C=CC[NH] + NC([C]=O)c1ccc([N+](=O)[O-])cc1; 419.3
- N-H: C=CCNC(=O)C([NH])c1ccc([N+](=O)[O-])cc1 + hydrogen atom, [H]; 426.9
- C-H: C=[C]CNC(=O)C(N)c1ccc([N+](=O)[O-])cc1 + hydrogen atom, [H]; 456.4
- N-H: C=CC[N]C(=O)C(N)c1ccc([N+](=O)[O-])cc1 + hydrogen atom, [H]; 465.5
- C-H: [CH]=CCNC(=O)C(N)c1ccc([N+](=O)[O-])cc1 + hydrogen atom, [H]; 467.8
- C-H: C=CCNC(=O)C(N)c1[c]cc([N+](=O)[O-])cc1 + hydrogen atom, [H]; 478.9
- C-H: C=CCNC(=O)C(N)c1c[c]c([N+](=O)[O-])cc1 + hydrogen atom, [H]; 483.6

## CCOc1nnon1

- C-C: methyl radical, [CH3] + [CH2]Oc1nnon1; 386.0
- C-H: C[CH]Oc1nnon1 + hydrogen atom, [H]; 413.7
- C-H: [CH2]COc1nnon1 + hydrogen atom, [H]; 433.2
- C-O: CC[O] + [c]1nnon1; 478.2

## O=C(CCO)Nc1cccc(CO)c1

- C-O: [CH2]c1cccc(NC(=O)CCO)c1 + hydroxyl radical, [OH]; 341.9
- C-H: O=C(CCO)Nc1cccc([CH]O)c1 + hydrogen atom, [H]; 352.7
- C-N: O=[C]CCO + [NH]c1cccc(CO)c1; 355.8
- C-C: [CH2]C(=O)Nc1cccc(CO)c1 + [CH2]O; 357.4
- C-C: O=[C]Nc1cccc(CO)c1 + [CH2]CO; 377.7
- C-H: O=C(C[CH]O)Nc1cccc(CO)c1 + hydrogen atom, [H]; 394.3
- C-H: O=C([CH]CO)Nc1cccc(CO)c1 + hydrogen atom, [H]; 400.2
- N-H: O=C(CCO)[N]c1cccc(CO)c1 + hydrogen atom, [H]; 403.7
- C-O: [CH2]CC(=O)Nc1cccc(CO)c1 + hydroxyl radical, [OH]; 406.0
- C-C: O=C(CCO)Nc1c[c]ccc1 + [CH2]O; 416.3
- O-H: [O]Cc1cccc(NC(=O)CCO)c1 + hydrogen atom, [H]; 438.4
- O-H: [O]CCC(=O)Nc1cccc(CO)c1 + hydrogen atom, [H]; 447.3
- C-N: [NH]C(=O)CCO + OCc1c[c]ccc1; 465.4
- C-H: O=C(CCO)Nc1c[c]cc(CO)c1 + hydrogen atom, [H]; 471.6
- C-H: O=C(CCO)Nc1[c]c(CO)ccc1 + hydrogen atom, [H]; 474.5
- C-H: O=C(CCO)Nc1[c]ccc(CO)c1 + hydrogen atom, [H]; 474.8
- C-H: O=C(CCO)Nc1cc[c]c(CO)c1 + hydrogen atom, [H]; 474.9